Dissociation curves (computed, gas phase, molecules kept rigid in the shapes that they have in contact, zero with the same shapes far apart, ±0.004 eV)

**O=CCC[SiH3] and Oc1ccccc1 (phenol), Si···O**

distance (Å): interaction energy (eV)
2.76: -0.307
2.96: -0.390
3.16: -0.411
3.36: -0.398
3.56: -0.366
3.86: -0.306
4.16: -0.244
4.66: -0.158
5.16: -0.100
6.16: -0.040
7.16: -0.017
9.16: -0.004

**NCC[SiH3] and CN (methylamine), H···N**

1.85: -0.105
2.05: -0.203
2.25: -0.225
2.45: -0.213
2.65: -0.188
2.95: -0.147
3.25: -0.112
3.75: -0.070
4.25: -0.044
5.25: -0.020
6.25: -0.010
8.25: -0.003

**NC/C=C/C[SiH3] and C (methane), Si···C**

3.91: -0.051
4.11: -0.066
4.31: -0.070
4.51: -0.067
4.71: -0.062
5.01: -0.051
5.31: -0.040
5.81: -0.028
6.31: -0.020
7.31: -0.010
8.31: -0.004
10.31: -0.001

**C[S@@](=O)/C=C/S and C1CO1 (ethylene oxide), S···O**

3.00: -0.153
3.20: -0.243
3.40: -0.263
3.60: -0.251
3.80: -0.226
4.10: -0.183
4.40: -0.143
4.90: -0.095
5.40: -0.063
6.40: -0.030
7.40: -0.015
9.40: -0.005

**NC[C@@H]1CCO1 and CC#N (acetonitrile), N···C**

2.75: -0.138
2.95: -0.237
3.15: -0.260
3.35: -0.246
3.55: -0.219
3.85: -0.174
4.15: -0.135
4.65: -0.088
5.15: -0.060
6.15: -0.030
7.15: -0.018
9.15: -0.008

**O=[N+]([O-])[C@@H]1CS1 and OC=O, O···H**

1.53: -0.173
1.73: -0.339
1.93: -0.375
2.13: -0.355
2.33: -0.315
2.63: -0.249
2.93: -0.192
3.43: -0.122
3.93: -0.079
4.93: -0.035
5.93: -0.017
7.93: -0.006